Computed conformers (isolated molecules, atoms numbered as in the SMILES, hydrogens last, ±0.1 kcal/mol):

C=C[C@@H](N/C=C/[C@H]1CO1)c1ccc(Cl)cc1

conformer  shape                                                                                       relative energy (kcal/mol)
1          C1-C2-C3-N4 119°; C2-C3-N4-C5 -164°; C3-N4-C5-C6 -15°; C5-C6-C7-C8 157°; C2-C3-C10-C11 85°  0.00
2          C1-C2-C3-N4 120°; C2-C3-N4-C5 -163°; C3-N4-C5-C6 -16°; C5-C6-C7-C8 -75°; C2-C3-C10-C11 83°  0.91
3          C1-C2-C3-N4 -14°; C2-C3-N4-C5 -165°; C3-N4-C5-C6 -16°; C5-C6-C7-C8 -74°; C2-C3-C10-C11 88°  1.86
4          C1-C2-C3-N4 13°; C2-C3-N4-C5 -172°; C3-N4-C5-C6 8°; C5-C6-C7-C8 -70°; C2-C3-C10-C11 81°     2.21

C=C[C@@H](N/C=C\[C@H]1CO1)c1ccc(Cl)cc1

conformer  shape                                                                                                                        relative energy (kcal/mol)
1          C1-C2-C3-N4 122°; C2-C3-N4-C5 -62°; C3-N4-C5-C6 -152°; C5-C6-C7-C8 -54°; C2-C3-C10-C11 101°; hydrogen bond N4-H···O9 2.04 Å  0.00
2          C1-C2-C3-N4 120°; C2-C3-N4-C5 -176°; C3-N4-C5-C6 153°; C5-C6-C7-C8 -82°; C2-C3-C10-C11 -84°; hydrogen bond N4-H···O9 2.05 Å  0.36
3          C1-C2-C3-N4 -2°; C2-C3-N4-C5 75°; C3-N4-C5-C6 -154°; C5-C6-C7-C8 -53°; C2-C3-C10-C11 -22°; hydrogen bond N4-H···O9 2.04 Å    0.54
4          C1-C2-C3-N4 119°; C2-C3-N4-C5 65°; C3-N4-C5-C6 -150°; C5-C6-C7-C8 -57°; C2-C3-C10-C11 -166°; hydrogen bond N4-H···O9 2.04 Å  0.81

C=C[C@@H](N/C=C\[C@@H]1CO1)c1ccc(F)cc1

conformer  shape                                                                                                                         relative energy (kcal/mol)
1          C1-C2-C3-N4 -125°; C2-C3-N4-C5 -169°; C3-N4-C5-C6 -150°; C5-C6-C7-C8 93°; C2-C3-C10-C11 -92°; hydrogen bond N4-H···O9 2.09 Å  0.00
2          C1-C2-C3-N4 120°; C2-C3-N4-C5 -177°; C3-N4-C5-C6 153°; C5-C6-C7-C8 54°; C2-C3-C10-C11 -80°; hydrogen bond N4-H···O9 2.06 Å    0.14
3          C1-C2-C3-N4 124°; C2-C3-N4-C5 -62°; C3-N4-C5-C6 -154°; C5-C6-C7-C8 80°; C2-C3-C10-C11 95°; hydrogen bond N4-H···O9 2.04 Å     0.81
4          C1-C2-C3-N4 0°; C2-C3-N4-C5 76°; C3-N4-C5-C6 -156°; C5-C6-C7-C8 96°; C2-C3-C10-C11 -17°; hydrogen bond N4-H···O9 2.08 Å       1.46

C=C[C@@H](N/C=C\[C@H]1CO1)c1ccc(F)cc1

conformer  shape                                                                                                                        relative energy (kcal/mol)
1          C1-C2-C3-N4 123°; C2-C3-N4-C5 -61°; C3-N4-C5-C6 -152°; C5-C6-C7-C8 -53°; C2-C3-C10-C11 98°; hydrogen bond N4-H···O9 2.05 Å   0.00
2          C1-C2-C3-N4 121°; C2-C3-N4-C5 -175°; C3-N4-C5-C6 155°; C5-C6-C7-C8 -85°; C2-C3-C10-C11 -83°; hydrogen bond N4-H···O9 2.06 Å  0.42
3          C1-C2-C3-N4 122°; C2-C3-N4-C5 -172°; C3-N4-C5-C6 -152°; C5-C6-C7-C8 -54°; C2-C3-C10-C11 79°; hydrogen bond N4-H···O9 2.05 Å  0.50
4          C1-C2-C3-N4 -6°; C2-C3-N4-C5 -72°; C3-N4-C5-C6 156°; C5-C6-C7-C8 -96°; C2-C3-C10-C11 -26°; hydrogen bond N4-H···O9 2.10 Å    0.67

C=C[C@@H](N/C=C/[C@@H]1CO1)c1ccc(OC)cc1

conformer  shape                                                                                         relative energy (kcal/mol)
1          C1-C2-C3-N4 118°; C2-C3-N4-C5 -165°; C3-N4-C5-C6 -15°; C5-C6-C7-C8 69°; C2-C3-C10-C11 88°     0.00
2          C1-C2-C3-N4 -4°; C2-C3-N4-C5 -84°; C3-N4-C5-C6 18°; C5-C6-C7-C8 69°; C2-C3-C10-C11 133°       0.12
3          C1-C2-C3-N4 118°; C2-C3-N4-C5 -176°; C3-N4-C5-C6 147°; C5-C6-C7-C8 -156°; C2-C3-C10-C11 -77°  0.28
4          C1-C2-C3-N4 121°; C2-C3-N4-C5 -68°; C3-N4-C5-C6 -14°; C5-C6-C7-C8 70°; C2-C3-C10-C11 26°      1.56

C=C[C@@H](N/C=C/[C@H]1CO1)c1ccc(OC)cc1

conformer  shape                                                                                        relative energy (kcal/mol)
1          C1-C2-C3-N4 117°; C2-C3-N4-C5 -165°; C3-N4-C5-C6 -15°; C5-C6-C7-C8 157°; C2-C3-C10-C11 91°   0.00
2          C1-C2-C3-N4 118°; C2-C3-N4-C5 -163°; C3-N4-C5-C6 -16°; C5-C6-C7-C8 -74°; C2-C3-C10-C11 86°   1.00
3          C1-C2-C3-N4 119°; C2-C3-N4-C5 -178°; C3-N4-C5-C6 147°; C5-C6-C7-C8 161°; C2-C3-C10-C11 100°  1.28
4          C1-C2-C3-N4 118°; C2-C3-N4-C5 -175°; C3-N4-C5-C6 145°; C5-C6-C7-C8 -67°; C2-C3-C10-C11 98°   2.26
5          C1-C2-C3-N4 -11°; C2-C3-N4-C5 -73°; C3-N4-C5-C6 -152°; C5-C6-C7-C8 30°; C2-C3-C10-C11 -60°   3.20